Reaction enthalpies from bond strengths (computed, gas phase, 298.15 K, bond dissociation enthalpies in kJ/mol, ±2 kJ/mol)

CCSCC=O + BrBr -> CBr + O=CCSCBr: ΔH -14.8 kJ/mol
  broken: C-C in CCSCC=O 349.4, Br-Br in BrBr 192.5
  formed: C-Br in CBr 293.5, C-Br in O=CCSCBr 263.2

CCSCCc1ccccc1 + Br -> BrCSCCc1ccccc1 + C: ΔH 4.2 kJ/mol
  broken: C-C in CCSCCc1ccccc1 343.8, Br-H in Br 364.7
  formed: C-Br in BrCSCCc1ccccc1 266.3, C-H in C 438.0